## Geometry, calculated (isolated molecules, Å, at the energy minimum)

### CCN(C)C(=O)CCN, C6H14N2O

Rotational constants (GHz): 2.824, 0.956, 0.823

23
CCN(C)C(=O)CCN
C 2.63 0.01 -1.10
C 1.38 -0.68 -1.62
N 0.16 -0.08 -1.11
C -0.29 1.14 -1.75
C -0.31 -0.51 0.10
O 0.21 -1.45 0.68
C -1.52 0.21 0.67
C -1.90 -0.34 2.03
N -0.86 -0.04 3.01
H 2.67 -0.07 -0.01
H 3.52 -0.46 -1.51
H 2.65 1.06 -1.37
H 1.38 -1.73 -1.32
H 1.34 -0.63 -2.71
H -0.18 1.03 -2.83
H 0.28 2.01 -1.43
H -1.34 1.32 -1.54
H -1.30 1.27 0.77
H -2.36 0.11 -0.02
H -2.11 -1.41 1.94
H -2.82 0.14 2.36
H -0.06 -0.64 2.81
H -1.17 -0.27 3.94

### C=CC(C=C)OC/C=C/CF, C9H13FO

Rotational constants (GHz): 1.395, 0.580, 0.526

24
C=CC(C=C)OC/C=C/CF
C 0.60 -2.70 -1.04
C 1.12 -1.50 -1.27
C 0.37 -0.21 -1.10
C 0.33 0.56 -2.39
C 0.88 1.76 -2.55
O -0.95 -0.49 -0.65
C -1.57 0.62 -0.05
C -1.16 0.82 1.38
C -0.39 -0.00 2.08
C -0.03 0.23 3.50
F 1.35 0.38 3.63
H -0.42 -2.82 -0.70
H 1.20 -3.59 -1.18
H 2.14 -1.39 -1.61
H 0.90 0.40 -0.35
H -0.19 0.07 -3.21
H 0.83 2.28 -3.50
H 1.39 2.26 -1.74
H -2.65 0.43 -0.10
H -1.38 1.53 -0.62
H -1.55 1.72 1.86
H 0.01 -0.90 1.61
H -0.50 1.14 3.88
H -0.32 -0.61 4.13

### C=CC(C=C)OC/C=C\CF, C9H13FO

Rotational constants (GHz): 1.587, 0.677, 0.558

24
C=CC(C=C)OC/C=C\CF
C -2.73 -2.24 -0.34
C -2.37 -1.08 0.20
C -0.97 -0.56 0.27
C -0.54 -0.38 1.70
C -0.25 0.80 2.25
O -0.11 -1.46 -0.41
C 1.18 -0.94 -0.65
C 1.15 0.11 -1.72
C 1.49 1.40 -1.59
C 2.00 2.06 -0.36
F 1.14 3.11 -0.03
H -1.99 -2.89 -0.80
H -3.76 -2.56 -0.34
H -3.12 -0.44 0.66
H -0.94 0.43 -0.22
H -0.49 -1.30 2.28
H 0.03 0.88 3.29
H -0.30 1.71 1.67
H 1.62 -0.57 0.28
H 1.78 -1.79 -0.98
H 0.77 -0.23 -2.67
H 1.39 2.05 -2.45
H 2.04 1.39 0.49
H 2.98 2.50 -0.52

### CC(C)(C)CNc1cnoc1, C8H14N2O

Rotational constants (GHz): 2.931, 0.491, 0.465

25
CC(C)(C)CNc1cnoc1
C 0.43 -1.40 1.74
C -0.51 -1.22 0.54
C -1.95 -1.51 0.99
C -0.12 -2.18 -0.58
C -0.48 0.23 0.04
N 0.85 0.64 -0.39
C 0.92 1.93 -0.92
C 2.11 2.63 -1.29
N 1.84 3.79 -1.81
O 0.47 3.90 -1.83
C -0.06 2.79 -1.28
H 0.21 -0.67 2.52
H 1.47 -1.29 1.45
H 0.31 -2.40 2.16
H -2.25 -0.84 1.80
H -2.03 -2.53 1.34
H -2.65 -1.37 0.16
H -0.17 -3.21 -0.22
H -0.81 -2.08 -1.42
H 0.88 -1.97 -0.93
H -0.87 0.89 0.83
H -1.14 0.32 -0.82
H 1.55 0.49 0.32
H 3.13 2.32 -1.19
H -1.14 2.75 -1.23

### C[C@H]1CC[C@@H]([C@@H](CO)B(O)O)c2c(Cl)n[nH]c21, C10H16BClN2O3

Rotational constants (GHz): 0.475, 0.415, 0.293

33
C[C@H]1CC[C@@H]([C@@H](CO)B(O)O)c2c(Cl)n[nH]c21
C 0.37 2.51 -2.15
C -0.28 1.15 -1.93
C 0.77 0.06 -1.66
C 0.15 -1.24 -1.15
C -0.59 -1.11 0.19
C 0.34 -1.17 1.44
C 0.96 -2.55 1.61
O 0.00 -3.60 1.61
B 1.42 -0.02 1.52
O 2.74 -0.35 1.54
O 1.11 1.31 1.61
C -1.39 0.15 0.16
C -2.42 0.64 0.99
Cl -3.10 -0.15 2.34
N -2.87 1.83 0.62
N -2.13 2.12 -0.47
C -1.24 1.15 -0.78
H 0.90 2.83 -1.25
H -0.36 3.28 -2.42
H 1.09 2.45 -2.97
H -0.83 0.87 -2.83
H 1.33 -0.13 -2.57
H 1.49 0.45 -0.93
H 0.91 -2.01 -1.08
H -0.57 -1.59 -1.90
H -1.27 -1.96 0.28
H -0.33 -1.01 2.30
H 1.64 -2.77 0.79
H 1.55 -2.57 2.53
H -0.58 -3.47 2.35
H 3.30 0.43 1.63
H 0.16 1.47 1.55
H -2.28 3.00 -0.94

### O=C(Nc1ccc(OC(F)(F)F)n1B(O)O)c1ccccc1, C12H10BF3N2O4

Rotational constants (GHz): 0.761, 0.124, 0.111

32
O=C(Nc1ccc(OC(F)(F)F)n1B(O)O)c1ccccc1
O -1.20 -1.67 1.80
C -0.75 -1.56 0.67
N -0.11 -0.43 0.23
C 0.06 0.71 1.00
C -0.34 1.01 2.27
C 0.12 2.33 2.57
C 0.78 2.76 1.47
O 1.41 3.97 1.22
C 0.58 5.03 1.06
F -0.34 4.81 0.12
F -0.05 5.35 2.18
F 1.33 6.05 0.68
N 0.77 1.79 0.46
B 1.46 1.88 -0.82
O 1.26 0.88 -1.72
O 2.28 2.90 -1.15
C -0.84 -2.67 -0.33
C -0.65 -2.49 -1.70
C -0.76 -3.58 -2.56
C -1.07 -4.84 -2.07
C -1.27 -5.01 -0.70
C -1.16 -3.93 0.16
H 0.30 -0.43 -0.68
H -0.89 0.35 2.91
H -0.02 2.88 3.48
H 1.78 1.02 -2.51
H 2.39 3.56 -0.46
H -0.43 -1.52 -2.11
H -0.62 -3.43 -3.63
H -1.16 -5.68 -2.74
H -1.52 -5.99 -0.31
H -1.33 -4.04 1.22